**Calculated tautomeric equilibria (gas phase, 298.15 K, ±0.4 to 0.8 kcal/mol)**

{"tautomer_a": "CCCSC=C(O)O", "tautomer_b": "CCCSCC(=O)O", "delta_h_a_to_b_kcal_per_mol": -19.4, "delta_g_a_to_b_kcal_per_mol": -19.8}
{"tautomer_a": "CCC(C=CO)C(C)C", "tautomer_b": "CCC(CC=O)C(C)C", "delta_h_a_to_b_kcal_per_mol": -7.5, "delta_g_a_to_b_kcal_per_mol": -7.3}
{"tautomer_a": "CC(O)=NCNS(=O)(=O)c1cccc(C(N)=O)c1", "tautomer_b": "CC(=O)NCNS(=O)(=O)c1cccc(C(N)=O)c1", "delta_h_a_to_b_kcal_per_mol": -17.2, "delta_g_a_to_b_kcal_per_mol": -16.3}
{"tautomer_a": "CC(=O)NCNS(=O)(=O)c1cccc(C(=N)O)c1", "tautomer_b": "CC(=O)NCNS(=O)(=O)c1cccc(C(N)=O)c1", "delta_h_a_to_b_kcal_per_mol": -12.4, "delta_g_a_to_b_kcal_per_mol": -12.5}
{"tautomer_a": "CC(O)=NCNS(=O)(=O)c1cccc(C(=N)O)c1", "tautomer_b": "CC(=O)NCNS(=O)(=O)c1cccc(C(N)=O)c1", "delta_h_a_to_b_kcal_per_mol": -30.0, "delta_g_a_to_b_kcal_per_mol": -29.4}
{"tautomer_a": "C=C(O)NCNS(=O)(=O)c1cccc(C(=N)O)c1", "tautomer_b": "CC(=O)NCNS(=O)(=O)c1cccc(C(N)=O)c1", "delta_h_a_to_b_kcal_per_mol": -39.3, "delta_g_a_to_b_kcal_per_mol": -39.9}
{"tautomer_a": "O=C1CC=CC=C1Br", "tautomer_b": "O=C1C=CC=CC1Br", "delta_h_a_to_b_kcal_per_mol": 0.8, "delta_g_a_to_b_kcal_per_mol": 1.1}
{"tautomer_a": "Oc1ccccc1Br", "tautomer_b": "O=C1C=CC=CC1Br", "delta_h_a_to_b_kcal_per_mol": 21.7, "delta_g_a_to_b_kcal_per_mol": 21.0}
{"tautomer_a": "N=C(O)c1cccc(OCCO)c1", "tautomer_b": "NC(=O)c1cccc(OCCO)c1", "delta_h_a_to_b_kcal_per_mol": -12.0, "delta_g_a_to_b_kcal_per_mol": -12.2}
{"tautomer_a": "C=C(O)OC1CC(c2ccccc2)CCC1=O", "tautomer_b": "CC(=O)OC1CC(c2ccccc2)CCC1=O", "delta_h_a_to_b_kcal_per_mol": -26.4, "delta_g_a_to_b_kcal_per_mol": -27.2}
{"tautomer_a": "CC(=O)OC1=C(O)CCC(c2ccccc2)C1", "tautomer_b": "CC(=O)OC1CC(c2ccccc2)CCC1=O", "delta_h_a_to_b_kcal_per_mol": -9.3, "delta_g_a_to_b_kcal_per_mol": -9.5}
{"tautomer_a": "C=C(O)OC1=C(O)CCC(c2ccccc2)C1", "tautomer_b": "CC(=O)OC1CC(c2ccccc2)CCC1=O", "delta_h_a_to_b_kcal_per_mol": -33.3, "delta_g_a_to_b_kcal_per_mol": -33.6}
{"tautomer_a": "CC(=O)OC1CC(c2ccccc2)CC=C1O", "tautomer_b": "CC(=O)OC1CC(c2ccccc2)CCC1=O", "delta_h_a_to_b_kcal_per_mol": -7.8, "delta_g_a_to_b_kcal_per_mol": -8.0}
{"tautomer_a": "CC1=C(O)OC(CO)C1", "tautomer_b": "CC1CC(CO)OC1=O", "delta_h_a_to_b_kcal_per_mol": -24.2, "delta_g_a_to_b_kcal_per_mol": -23.5}